Conformers, computed (gas phase, atoms numbered as in the SMILES, hydrogens last, ±0.4 kJ/mol):

CC(C)(C)[C@@H]1C[C@@H](F)CO1:

conformer: shape | ΔE (kJ/mol)
- 1: C1-C2-C5-C6 178° | 0.00
- 2: C1-C2-C5-C6 61° | 0.05

CC(C)(C)[C@@H]1C[C@@H](N)CO1:

- 1: C1-C2-C5-C6 -59°; C6-C7-N8-H24 178° | 0.00
- 2: C1-C2-C5-C6 63°; C6-C7-N8-H24 -56° | 0.18
- 3: C1-C2-C5-C6 176°; C6-C7-N8-H24 -179° | 1.73

CC(C)(C)[C@@H]1C[C@H](N)CO1:

- 1: C1-C2-C5-C6 59°; C6-C7-N8-H24 -178° | 0.00
- 2: C1-C2-C5-C6 61°; C6-C7-N8-H24 -51° | 4.13
- 3: C1-C2-C5-C6 -178°; C6-C7-N8-H24 62° | 4.60